## Calculated conformers (gas phase, atoms numbered as in the SMILES, hydrogens last, machine-learned potential, ±0.1 kcal/mol)

### COc1ccc(CSSCc2cccs2)cc1

| conformer | shape | relative energy (kcal/mol) |
| --- | --- | --- |
| 1 | C1-O2-C3-C4 177°; C5-C6-C7-S8 -75°; C6-C7-S8-S9 -57°; C7-S8-S9-C10 90°; S8-S9-C10-C11 -180° | 0.00 |
| 2 | C1-O2-C3-C4 -176°; C5-C6-C7-S8 76°; C6-C7-S8-S9 58°; C7-S8-S9-C10 -90°; S8-S9-C10-C11 178° | 0.02 |
| 3 | C1-O2-C3-C4 180°; C5-C6-C7-S8 73°; C6-C7-S8-S9 62°; C7-S8-S9-C10 92°; S8-S9-C10-C11 -61° | 0.57 |
| 4 | C1-O2-C3-C4 -179°; C5-C6-C7-S8 95°; C6-C7-S8-S9 -178°; C7-S8-S9-C10 91°; S8-S9-C10-C11 -58° | 0.57 |
| 5 | C1-O2-C3-C4 0°; C5-C6-C7-S8 95°; C6-C7-S8-S9 -179°; C7-S8-S9-C10 91°; S8-S9-C10-C11 -58° | 0.63 |

### CC(=O)OCC(=O)c1ccco1

| conformer | shape | relative energy (kcal/mol) |
| --- | --- | --- |
| 1 | C1-C2-O4-C5 -171°; C2-O4-C5-C6 75°; O4-C5-C6-O7 0°; C5-C6-C8-C9 179° | 0.00 |
| 2 | C1-C2-O4-C5 -172°; C2-O4-C5-C6 74°; O4-C5-C6-O7 3°; C5-C6-C8-C9 2° | 1.50 |
| 3 | C1-C2-O4-C5 -174°; C2-O4-C5-C6 127°; O4-C5-C6-O7 127°; C5-C6-C8-C9 175° | 2.26 |
| 4 | C1-C2-O4-C5 180°; C2-O4-C5-C6 119°; O4-C5-C6-O7 109°; C5-C6-C8-C9 -10° | 2.52 |
| 5 | C1-C2-O4-C5 -180°; C2-O4-C5-C6 61°; O4-C5-C6-O7 -160°; C5-C6-C8-C9 179° | 2.57 |